**Conformers (calculated, isolated molecules, atoms numbered as in the SMILES, hydrogens last, machine-learned potential, ±0.4 kJ/mol)**

S[C@H]1CCC[C@@H]2OCCC[C@@]12Cl

conformer: shape, energy above the lowest (kJ/mol)
1: H13-S1-C2-C3 158°; S1 on C2 axial; O7 on C6 equatorial; C10 on C11 equatorial; Cl12 on C11 axial; C5 on C6 equatorial; Cl12 on C11 axial; C2 on C11 equatorial, 0.0
2: H13-S1-C2-C3 43°; S1 on C2 axial; O7 on C6 equatorial; C10 on C11 equatorial; Cl12 on C11 axial; C5 on C6 equatorial; Cl12 on C11 axial; C2 on C11 equatorial, 2.6
3: H13-S1-C2-C3 166°, 26.5
4: H13-S1-C2-C3 44°, 29.6

S[C@H]1CCCC[C@H]1CS[C@H]1CC[C@H]2CCCC[C@H]2C1

1: H20-S1-C2-C3 155°; C6-C7-C8-S9 179°; C7-C8-S9-C10 -168°; C8-S9-C10-C11 71°, 0.0
2: H20-S1-C2-C3 -61°; C6-C7-C8-S9 -177°; C7-C8-S9-C10 74°; C8-S9-C10-C11 72°, 3.3
3: H20-S1-C2-C3 -63°; C6-C7-C8-S9 -71°; C7-C8-S9-C10 179°; C8-S9-C10-C11 71°, 8.0
4: H20-S1-C2-C3 161°; C6-C7-C8-S9 -70°; C7-C8-S9-C10 177°; C8-S9-C10-C11 72°, 8.4
5: H20-S1-C2-C3 -48°; C6-C7-C8-S9 -62°; C7-C8-S9-C10 176°; C8-S9-C10-C11 71°, 17.6